Bonds broken and formed, computed (isolated molecules, 298.15 K, bond dissociation enthalpies in kJ/mol, ±1.8 kJ/mol)

FC1=NCCO1 + water, O -> OC1=NCCO1 + hydrogen fluoride, F: ΔH -33 kJ/mol
  broken: C-F in FC1=NCCO1 547, O-H in water, O 496
  formed: C-O in OC1=NCCO1 506, F-H in hydrogen fluoride, F 570

CCCCSC + water, O -> 1-butanol, CCCCO + methanethiol, CS: ΔH 47 kJ/mol
  broken: C-S in CCCCSC 304, O-H in water, O 496
  formed: C-O in 1-butanol, CCCCO 393, S-H in methanethiol, CS 360